Computed enthalpies of isomers of C9H11NS (gas phase, 298.15 K, machine-learned potential, ±0.2 kcal/mol)

isomer	enthalpy above the lowest of these (kcal/mol)
c1snc2c1[C@H]1CCCC[C@@H]21	0.0
c1snc2c1[C@H]1CCCC[C@H]21	9.8